Calculated effects of one substituent (gas phase, 298.15 K, ±2 kJ/mol)

**Bond dissociation enthalpy**

| substituent | molecule | product | bond dissociation enthalpy (kJ/mol) |
| --- | --- | --- | --- |
| methoxycarbonyl | COC(=O)C(CN)NC(=O)c1ccccc1 | COC(=O)[CH]CN + [NH]C(=O)c1ccccc1 | 381.2 |
| amino | NCC(N)NC(=O)c1ccccc1 | N[CH]CN + [NH]C(=O)c1ccccc1 | 386.7 |
| nitro | NCC(NC(=O)c1ccccc1)[N+](=O)[O-] | NC[CH][N+](=O)[O-] + [NH]C(=O)c1ccccc1 | 400.9 |
| tert-butyl | CC(C)(C)C(CN)NC(=O)c1ccccc1 | CC(C)(C)[CH]CN + [NH]C(=O)c1ccccc1 | 402.8 |
| ethyl | CCC(CN)NC(=O)c1ccccc1 | CC[CH]CN + [NH]C(=O)c1ccccc1 | 406.5 |
| isopropyl | CC(C)C(CN)NC(=O)c1ccccc1 | CC(C)[CH]CN + [NH]C(=O)c1ccccc1 | 407.4 |
| methoxy | COC(CN)NC(=O)c1ccccc1 | CO[CH]CN + [NH]C(=O)c1ccccc1 | 410.9 |
| hydroxymethyl | NCC(CO)NC(=O)c1ccccc1 | NC[CH]CO + [NH]C(=O)c1ccccc1 | 414.9 |

**Proton affinity**

| substituent | molecule | product | proton affinity (kJ/mol) |
| --- | --- | --- | --- |
| nitro | C=CCCC(=N)[N+](=O)[O-] | C=CCCC(=[NH2+])[N+](=O)[O-] | 838.3 |
| H | C=CCCC=N | C=CCCC=[NH2+] | 926.2 |
| chloromethyl | C=CCCC(=N)CCl | C=CCCC(=[NH2+])CCl | 945.4 |
| hydroxy | C=CCCC(=N)O | C=CCCC(=[NH2+])O | 950.2 |
| isopropyl | C=CCCC(=N)C(C)C | C=CCCC(=[NH2+])C(C)C | 975.5 |
| tert-butyl | C=CCCC(=N)C(C)(C)C | C=CCCC(=[NH2+])C(C)(C)C | 981.6 |
| benzyl | C=CCCC(=N)Cc1ccccc1 | C=CCCC(=[NH2+])Cc1ccccc1 | 983.4 |